Spider of single atoms of O, O39, computed

Start (Å):
O 1.56 0.05 0.04
O 0.91 1.15 0.11
O -0.35 1.31 -0.05
O -1.22 0.53 0.02
O -1.14 -0.64 0.10
O -0.27 -1.33 -0.20
O 0.89 -1.22 -0.08
O 2.50 1.14 0.64
O 3.71 1.52 1.10
O 4.52 1.91 0.15
O 5.30 2.34 -0.95
O 1.03 2.66 0.72
O 1.49 3.55 1.12
O 1.82 4.43 -0.00
O 2.25 5.36 -1.01
O -0.95 2.55 0.69
O -1.46 3.69 1.21
O -1.98 4.54 0.07
O -2.31 5.32 -0.95
O -2.59 1.00 0.68
O -3.66 1.52 1.13
O -4.52 1.88 0.02
O -5.34 2.18 -0.88
O -2.63 -1.14 0.66
O -3.73 -1.57 1.07
O -4.43 -1.84 0.12
O -5.34 -2.29 -0.97
O -0.97 -2.75 0.69
O -1.50 -3.57 1.11
O -1.91 -4.52 0.05
O -2.12 -5.34 -0.94
O 1.22 -2.57 0.67
O 1.55 -3.70 1.18
O 2.03 -4.58 0.07
O 2.37 -5.36 -0.99
O 2.73 -1.14 0.70
O 3.78 -1.59 1.14
O 4.66 -1.76 0.03
O 5.39 -2.14 -0.97

Relaxed: 2 O3, 16 O2 and O
Energy released: 7740 kJ/mol, ±2%

Heated to 2200 K, 1.5 ps at each temperature: O3, 17 O2 and 2 O